Conformers (computed, isolated molecules, atoms numbered as in the SMILES, hydrogens last, ±0.4 kJ/mol)

CC(=O)CNC(=O)[C@H](N)C=O:

conformer: shape | energy above the lowest (kJ/mol)
1: C1-C2-C4-N5 -177°; C2-C4-N5-C6 161°; C4-N5-C6-O7 4°; N5-C6-C8-N9 7°; C6-C8-N9-H19 107°; hydrogen bond N9-H···O11 2.17 Å | 0.0
2: C1-C2-C4-N5 172°; C2-C4-N5-C6 -93°; C4-N5-C6-O7 -11°; N5-C6-C8-N9 1°; C6-C8-N9-H19 -132°; hydrogen bond N5-H···N9 2.16 Å; hydrogen bond N9-H···O11 2.16 Å | 3.9
3: C1-C2-C4-N5 -31°; C2-C4-N5-C6 94°; C4-N5-C6-O7 -1°; N5-C6-C8-N9 7°; C6-C8-N9-H19 111°; hydrogen bond N5-H···N9 2.15 Å; hydrogen bond N9-H···O11 2.15 Å | 5.3

OCc1cc(B(O)O)[nH]n1:

1: H11-O1-C2-C3 176°; O1-C2-C3-C4 -40°; C4-C5-B6-O7 0°; C5-B6-O7-H15 0°; C5-B6-O8-H16 180° | 0.0
2: H11-O1-C2-C3 -48°; O1-C2-C3-C4 82°; C4-C5-B6-O7 0°; C5-B6-O7-H15 0°; C5-B6-O8-H16 180° | 1.5
3: H11-O1-C2-C3 -47°; O1-C2-C3-C4 81°; C4-C5-B6-O7 -2°; C5-B6-O7-H15 180°; C5-B6-O8-H16 180° | 12.1

17
OCc1cc(B(O)O)[nH]n1 conformer 1, 0.0 kJ/mol
O -0.6035 -0.9560 3.0106
C -1.5292 -0.2411 2.2008
C -0.9548 -0.1347 0.8310
C 0.3796 0.1042 0.4588
C 0.3764 0.1411 -0.9271
B 1.4814 0.3530 -1.9917
O 2.7937 0.5551 -1.6888
O 1.0991 0.3334 -3.2985
N -0.9193 -0.0666 -1.2772
N -1.7412 -0.2437 -0.2392
H -0.9439 -0.9720 3.9061
H -2.4914 -0.7517 2.1371
H -1.6962 0.7587 2.6122
H 1.2205 0.2133 1.1213
H 2.9728 0.5477 -0.7484
H 1.8377 0.4722 -3.8946
H -1.2817 -0.1130 -2.2122

17
OCc1cc(B(O)O)[nH]n1 conformer 2, 1.5 kJ/mol
O 3.4055 0.6535 -0.1230
C 2.3932 0.8303 -1.1083
C 1.1058 0.1764 -0.7372
C 0.0869 0.6658 0.1036
C -0.8635 -0.3419 0.1706
B -2.2238 -0.4968 0.8975
O -2.7735 0.4583 1.6968
O -2.8890 -1.6694 0.7124
N -0.3649 -1.3333 -0.6120
N 0.8127 -1.0518 -1.1697
H 3.0272 0.8698 0.7312
H 2.2258 1.8948 -1.2926
H 2.7776 0.3781 -2.0179
H 0.0491 1.6305 0.5822
H -2.2433 1.2508 1.7747
H -3.7189 -1.6996 1.1929
H -0.8068 -2.2155 -0.8011

17
OCc1cc(B(O)O)[nH]n1 conformer 3, 12.1 kJ/mol
O 3.1550 -1.0793 -1.1891
C 1.8726 -1.6875 -1.3114
C 0.8424 -1.0393 -0.4504
C 0.1105 0.1367 -0.7033
C -0.6677 0.3430 0.4241
B -1.6981 1.4271 0.8139
O -1.9271 2.4437 -0.0622
O -2.3074 1.2764 2.0294
N -0.3620 -0.6928 1.2490
N 0.5416 -1.5380 0.7517
H 3.0354 -0.1296 -1.2473
H 1.5443 -1.6693 -2.3537
H 2.0004 -2.7223 -1.0062
H 0.1296 0.7525 -1.5858
H -2.5741 3.0917 0.2174
H -2.9405 1.9535 2.2675
H -0.7549 -0.8666 2.1565

O=P(O)(O)OC[C@H](O)F:

1: O1-P2-O3-H10 25°; O1-P2-O4-H11 35°; O1-P2-O5-C6 55°; P2-O5-C6-C7 -84°; O5-C6-C7-O8 73°; hydrogen bond O8-H···O1 1.80 Å | 0.0
2: O1-P2-O3-H10 16°; O1-P2-O4-H11 -63°; O1-P2-O5-C6 35°; P2-O5-C6-C7 94°; O5-C6-C7-O8 49° | 2.5
3: O1-P2-O3-H10 44°; O1-P2-O4-H11 179°; O1-P2-O5-C6 -71°; P2-O5-C6-C7 37°; O5-C6-C7-O8 47°; hydrogen bond O8-H···O1 1.81 Å | 4.0
4: O1-P2-O3-H10 59°; O1-P2-O4-H11 54°; O1-P2-O5-C6 -19°; P2-O5-C6-C7 -71°; O5-C6-C7-O8 59°; hydrogen bond O8-H···O1 1.88 Å | 8.7
5: O1-P2-O3-H10 -20°; O1-P2-O4-H11 -17°; O1-P2-O5-C6 -66°; P2-O5-C6-C7 74°; O5-C6-C7-O8 -78°; hydrogen bond O8-H···O1 1.86 Å | 10.5

15
O=P(O)(O)OC[C@H](O)F conformer 1, 0.0 kJ/mol
O -1.4385 1.1790 0.2638
P -1.1321 -0.0998 0.9057
O -0.5370 0.0233 2.3589
O -2.3539 -1.0656 1.0954
O -0.0947 -1.0069 0.1692
C 1.2167 -0.5370 -0.1744
C 1.2428 0.2430 -1.4800
O 0.6974 1.4896 -1.4417
F 0.6115 -0.5439 -2.4334
H -0.8002 0.8448 2.7826
H -2.9840 -0.9984 0.3727
H 1.8194 -1.4333 -0.2851
H 1.6235 0.0783 0.6280
H 2.2800 0.3504 -1.7985
H -0.1510 1.4765 -0.9631

15
O=P(O)(O)OC[C@H](O)F conformer 2, 2.5 kJ/mol
O -1.8719 0.4125 -1.4093
P -1.3056 0.8854 -0.1560
O -2.3064 1.4522 0.9114
O -0.2889 2.0808 -0.2075
O -0.5589 -0.2647 0.6637
C 0.1538 -1.2748 -0.0537
C 1.6037 -0.8577 -0.1546
O 2.1337 -0.4665 1.0392
F 1.6586 0.2160 -1.0646
H -3.2082 1.1892 0.7107
H 0.5032 1.8462 -0.7069
H 0.0812 -2.1890 0.5297
H -0.2804 -1.4191 -1.0410
H 2.2311 -1.6391 -0.5750
H 1.4549 0.0283 1.5139

15
O=P(O)(O)OC[C@H](O)F conformer 3, 4.0 kJ/mol
O -0.7935 -1.8866 -0.0110
P 0.1904 -1.1995 0.8148
O 1.6706 -1.2074 0.2705
O 0.3283 -1.7957 2.2517
O -0.1643 0.3122 1.1060
C -0.1103 1.3614 0.1377
C -0.5367 0.9912 -1.2744
O -1.6925 0.3000 -1.3959
F 0.5322 0.2613 -1.8478
H 1.6884 -1.0161 -0.6756
H 0.9898 -1.3650 2.7988
H -0.7888 2.1274 0.5031
H 0.9033 1.7607 0.1025
H -0.6149 1.9060 -1.8600
H -1.6020 -0.5500 -0.9204

15
O=P(O)(O)OC[C@H](O)F conformer 4, 8.7 kJ/mol
O 0.0679 1.8831 -0.0591
P -0.3666 0.9500 0.9845
O -0.1939 1.3991 2.4742
O -1.8900 0.5590 0.9272
O 0.4466 -0.3948 0.9957
C 1.1939 -0.7738 -0.1613
C 0.2940 -1.1836 -1.3119
O -0.5817 -0.1928 -1.7254
F -0.4801 -2.2420 -0.9093
H -0.6632 2.2110 2.6819
H -2.1264 0.2258 0.0515
H 1.7940 -1.6273 0.1384
H 1.8420 0.0444 -0.4757
H 0.9052 -1.5397 -2.1450
H -0.2417 0.6817 -1.4657

CC(=O)Oc1nc(C=O)cs1:

1: C1-C2-O4-C5 -175°; C2-O4-C5-N6 87°; N6-C7-C8-O9 179° | 0.0
2: C1-C2-O4-C5 175°; C2-O4-C5-N6 -91°; N6-C7-C8-O9 0° | 10.2
3: C1-C2-O4-C5 -16°; C2-O4-C5-N6 -50°; N6-C7-C8-O9 -180° | 12.0
4: C1-C2-O4-C5 20°; C2-O4-C5-N6 36°; N6-C7-C8-O9 -3° | 18.9

16
CC(=O)Oc1nc(C=O)cs1 conformer 1, 0.0 kJ/mol
C -1.9351 -1.9986 -2.1026
C -1.4293 -1.2949 -0.8869
O -1.5922 -1.5969 0.2546
O -0.7076 -0.1733 -1.2651
C -0.0981 0.5030 -0.2519
N 1.0761 0.2163 0.1898
C 1.4242 1.1177 1.1714
C 2.7372 0.9932 1.8292
O 3.1268 1.7570 2.6825
C 0.4979 2.0809 1.4556
S -0.8771 1.8659 0.4700
H -2.5417 -2.8440 -1.8006
H -2.5174 -1.3087 -2.7091
H -1.0897 -2.3337 -2.6996
H 3.3440 0.1425 1.4835
H 0.5821 2.8734 2.1792

16
CC(=O)Oc1nc(C=O)cs1 conformer 2, 10.2 kJ/mol
C 0.5078 -2.5146 2.3763
C 0.4697 -1.7841 1.0749
O 1.1279 -1.9859 0.1018
O -0.4887 -0.7836 1.1305
C -0.5476 0.0334 0.0430
N 0.1251 1.1225 -0.0592
C -0.1946 1.7429 -1.2462
C 0.4191 3.0233 -1.6405
O 1.2253 3.6304 -0.9806
C -1.1174 1.0990 -2.0237
S -1.6199 -0.3453 -1.2642
H -0.4750 -2.9281 2.5911
H 0.7557 -1.8165 3.1726
H 1.2475 -3.3043 2.3217
H 0.0744 3.4014 -2.6196
H -1.5094 1.4095 -2.9779

16
CC(=O)Oc1nc(C=O)cs1 conformer 3, 12.0 kJ/mol
C -1.2839 -1.7471 -1.0737
C -1.9086 -1.7214 0.2873
O -2.6188 -2.5555 0.7472
O -1.6799 -0.5853 1.0723
C -0.6889 0.2784 0.7762
N 0.5398 -0.0336 0.5349
C 1.2737 1.1177 0.3390
C 2.7153 1.0127 0.0497
O 3.4267 1.9744 -0.1282
C 0.5860 2.2917 0.4479
S -1.0558 1.9711 0.7924
H -0.2253 -1.9765 -0.9862
H -1.3758 -0.7815 -1.5669
H -1.7861 -2.5169 -1.6484
H 3.1023 -0.0170 0.0067
H 0.9792 3.2888 0.3497

16
CC(=O)Oc1nc(C=O)cs1 conformer 4, 18.9 kJ/mol
C 1.2498 -1.9221 0.8275
C 0.0321 -2.5734 0.2516
O -0.0967 -3.7277 0.0043
O -1.0979 -1.7628 0.0409
C -1.0053 -0.4256 -0.0485
N -0.0482 0.2411 -0.5931
C -0.3397 1.5873 -0.5383
C 0.5955 2.5938 -1.0680
O 1.6794 2.3391 -1.5331
C -1.5337 1.9146 0.0383
S -2.3414 0.5013 0.5664
H 0.9832 -1.2261 1.6200
H 1.8885 -2.7100 1.2104
H 1.7654 -1.3582 0.0549
H 0.2262 3.6321 -1.0004
H -1.9572 2.8966 0.1670

CC#CCSC(=O)Cc1ccc(Cl)cc1:

1: C3-C4-S5-C6 -180°; C4-S5-C6-O7 -2°; S5-C6-C8-C9 -101°; C6-C8-C9-C10 -72° | 0.0
2: C3-C4-S5-C6 -81°; C4-S5-C6-O7 -6°; S5-C6-C8-C9 -96°; C6-C8-C9-C10 111° | 0.0
3: C3-C4-S5-C6 -177°; C4-S5-C6-O7 -2°; S5-C6-C8-C9 -96°; C6-C8-C9-C10 -73° | 0.1
4: C3-C4-S5-C6 88°; C4-S5-C6-O7 0°; S5-C6-C8-C9 -103°; C6-C8-C9-C10 -71° | 1.1
5: C3-C4-S5-C6 179°; C4-S5-C6-O7 0°; S5-C6-C8-C9 -179°; C6-C8-C9-C10 -89° | 5.0

N#Cc1ccc(C[C@H](CO)c2ccccc2)cc1:

1: C5-C6-C7-C8 83°; C6-C7-C8-C9 -175°; C7-C8-C9-O10 177°; C8-C9-O10-H26 57°; C7-C8-C11-C12 -113° | 0.0
2: C5-C6-C7-C8 -81°; C6-C7-C8-C9 -65°; C7-C8-C9-O10 -60°; C8-C9-O10-H26 -66°; C7-C8-C11-C12 -145° | 1.2
3: C5-C6-C7-C8 -92°; C6-C7-C8-C9 -173°; C7-C8-C9-O10 61°; C8-C9-O10-H26 179°; C7-C8-C11-C12 -112° | 1.9
4: C5-C6-C7-C8 -94°; C6-C7-C8-C9 -172°; C7-C8-C9-O10 60°; C8-C9-O10-H26 73°; C7-C8-C11-C12 -113° | 3.2
5: C5-C6-C7-C8 -97°; C6-C7-C8-C9 -171°; C7-C8-C9-O10 -63°; C8-C9-O10-H26 -71°; C7-C8-C11-C12 51° | 3.4